## Calculated reaction thermochemistry (gas phase, 298.15 K, ±3 kJ/mol)

reaction: type | ΔH (kJ/mol) | ΔG (kJ/mol) | log10 K
- Nc1ncc(Cl)cc1Cl + hydrogen chloride, Cl = Nc1ncccc1Cl + chlorine, ClCl: reverse of the chlorination of the aromatic ring | 115 | 113 | -19.9
- Nc1nccc(Cl)c1Cl + hydrogen chloride, Cl = Nc1ncccc1Cl + chlorine, ClCl: reverse of the chlorination of the aromatic ring | 116 | 113 | -19.9
- Nc1cnc(C(F)(F)F)nc1Cl + hydrogen chloride, Cl = Nc1cnc(C(F)(F)F)nc1 + chlorine, ClCl: reverse of the chlorination of the aromatic ring | 132 | 129 | -22.5
- Cc1ncc(N)cn1 + fluoroform, FC(F)F = Nc1cnc(C(F)(F)F)nc1 + methane, C: reverse of the exchange of groups with methane | -2 | 8 | -1.5
- NCC(n1nc(OC(F)Cl)nc1S(=O)(=O)c1nnon1)S(N)(=O)=O + hydrogen chloride, Cl = NCC(n1nc(OCF)nc1S(=O)(=O)c1nnon1)S(N)(=O)=O + chlorine, ClCl: reverse of the chlorination of a saturated carbon | 114 | 109 | -19.1
- CC(n1nc(OCF)nc1S(=O)(=O)c1nnon1)S(N)(=O)=O + methylamine, CN = NCC(n1nc(OCF)nc1S(=O)(=O)c1nnon1)S(N)(=O)=O + methane, C: reverse of the exchange of groups with methane | -20 | -12 | 2.1
- CC#CC(C#N)C(Cl)c1ccncc1 + hydrogen chloride, Cl = CC#CC(C#N)Cc1ccncc1 + chlorine, ClCl: reverse of the chlorination of a saturated carbon | 112 | 109 | -19.2
- CC#CC(C#N)Cc1ccnc(Cl)c1 + hydrogen chloride, Cl = CC#CC(C#N)Cc1ccncc1 + chlorine, ClCl: reverse of the chlorination of the aromatic ring | 130 | 127 | -22.2